## Calculated enthalpies of isomers of C6H11NO3Si (isolated molecules, 298.15 K, ±0.2 kcal/mol)

| isomer | enthalpy above the lowest of these (kcal/mol) |
| --- | --- |
| CC(=O)N/C(O)=C\C(=O)C[SiH3] | 0.0 |
| CC(=O)N/C(O)=C/C(=O)C[SiH3] | 1.3 |